## Enthalpies of homolysis, computed (gas phase, 298.15 K, from a machine-learned potential, ±0.4 kcal/mol)

### CC=CC(F)F

| bond | radicals formed | enthalpy of homolysis (kcal/mol) |
| --- | --- | --- |
| C-C | [CH3] (methyl radical) + [CH]=CC(F)F | 103.2 |
| C-C | [CH]=CC + F[CH]F | 105.9 |
| C-F | CC=C[CH]F + [F] (fluorine atom) | 106.0 |
| C-H | [CH2]C=CC(F)F + [H] (hydrogen atom) | 88.2 |
| C-H | C[C]=CC(F)F + [H] (hydrogen atom) | 108.6 |
| C-H | CC=[C]C(F)F + [H] (hydrogen atom) | 112.7 |
| C-H | CC=C[C](F)F + [H] (hydrogen atom) | 91.7 |

### COCCN=C=O

| bond | radicals formed | enthalpy of homolysis (kcal/mol) |
| --- | --- | --- |
| C-O | [CH3] (methyl radical) + [O]CCN=C=O | 85.0 |
| C-O | C[O] (methoxy radical) + [CH2]CN=C=O | 87.7 |
| C-C | [CH2]OC + [CH2]N=C=O | 81.9 |
| C-N | [CH2]COC + [N]=C=O | 93.4 |
| C-H | [CH2]OCCN=C=O + [H] (hydrogen atom) | 96.9 |
| C-H | CO[CH]CN=C=O + [H] (hydrogen atom) | 96.2 |
| C-H | COC[CH]N=C=O + [H] (hydrogen atom) | 93.5 |